Geometry, calculated (gas phase, Å, at the energy minimum)

21
C9H9FN2
C -1.3822 -0.0330 1.2870
C 0.7090 -1.6368 0.4291
C 0.7376 0.1792 -2.4959
C 0.8575 1.5344 -1.9634
H -2.0030 -0.5119 3.7440
C 0.3416 -1.6322 1.7653
N -1.0536 -0.7977 3.5701
C 0.0635 -0.8099 -0.4906
H -1.5384 0.5911 -0.7576
H 1.2150 3.6091 -2.3851
C -0.7126 -0.8322 2.2129
H -0.8409 -1.6483 4.0647
H 1.5060 -2.2796 0.0829
H -2.2132 0.5803 1.6117
F 1.1531 2.5020 -4.0680
C -0.9962 -0.0184 -0.0472
N 0.4415 -0.8850 -1.8481
C 1.0800 2.5971 -2.7341
H 0.8006 1.7004 -0.8982
H 0.8676 -2.2638 2.4696
H 0.9669 0.0553 -3.5492
SMILES: Nc1ccc(/N=C\C=C/F)cc1

24
C9H12N2Si
H -3.3841 2.2980 -1.2913
H -2.9945 3.9285 0.4139
C 0.4695 -0.8212 -1.3933
H 0.1492 -0.3068 -2.2892
H -1.0229 4.3013 2.3456
C 1.3151 -1.9154 -1.4996
H -1.9392 0.3228 -1.6217
C 0.0676 -0.3538 -0.1405
H -1.0278 1.9415 2.5713
C 0.5589 -0.9884 1.0009
Si -0.9011 3.0307 1.5864
C -2.5501 2.1810 -0.6092
C 1.7773 -2.5724 -0.3574
H 0.4263 3.0387 0.9480
N 2.5735 -3.7141 -0.4656
C -2.3094 3.0894 0.3538
N -0.7742 0.7572 0.0409
H 3.1563 -3.8891 0.3360
H 0.2687 -0.6074 1.9700
C 1.3877 -2.0931 0.8958
H 3.1013 -3.7726 -1.3202
C -1.7186 0.9935 -0.7882
H 1.6272 -2.2609 -2.4768
H 1.7433 -2.5876 1.7905
SMILES: Nc1ccc(/N=C/C=C\[SiH3])cc1

24
C9H12N2Si
C -2.1764 -2.5199 -0.4240
C 1.6691 0.9904 1.1848
H 2.6045 3.0840 2.3700
Si -3.4791 -2.4324 0.8945
H -0.3961 -2.4696 -2.3748
H -2.1491 -3.3702 -1.1025
H -4.8256 -2.4344 0.2891
C 1.2150 1.4612 -1.5086
H -3.3810 -3.5992 1.7938
C -0.2476 -1.6547 -1.6682
C 1.2961 -0.0542 0.3491
H -1.2106 -0.6987 0.0500
C -1.2386 -1.5702 -0.5929
C 1.0488 0.1710 -1.0052
C 1.5608 2.5091 -0.6701
H 1.6613 3.5089 -1.0728
H 1.8638 0.7965 2.2319
H 1.2201 -1.0583 0.7444
N 0.7350 -0.8697 -1.9055
H -3.2818 -1.1917 1.6673
C 1.7956 2.2879 0.6891
H 2.5546 4.1267 1.0829
N 2.1002 3.3547 1.5419
H 1.0612 1.6329 -2.5646
SMILES: Nc1ccc(/N=C\C=C\[SiH3])cc1

12
C4H4BrNO2
H 1.4298 -1.4640 0.0477
H 2.5067 0.6744 -2.3340
C -0.3592 -0.5746 0.6809
H -1.2215 1.2784 -0.0963
C 1.1486 0.3629 -1.0945
O 2.3002 -0.0103 -1.6849
O 0.5648 1.3747 -1.3917
H -0.5349 -1.3676 1.3942
N -2.4352 0.6116 1.3163
Br -2.7843 -0.7309 2.6136
C 0.7500 -0.6334 -0.0739
C -1.3650 0.4788 0.6226
SMILES: O=C(O)/C=C\C=N/Br

12
C4H4BrNO2
C 0.5482 0.6962 -0.7522
H 0.4286 -1.3484 -3.1406
O 0.6577 -0.5009 -2.7385
O -0.3054 -1.5391 -1.0034
H -0.7737 -0.9225 1.1075
H 0.5163 1.9100 0.9517
N -0.6301 0.5121 2.6329
H 1.0605 1.4451 -1.3373
Br -1.5299 -0.6944 3.7621
C 0.2389 -0.5646 -1.4594
C 0.2404 0.9527 0.5292
C -0.4514 0.0540 1.4479
SMILES: O=C(O)/C=C\C=N\Br